Deprotonation enthalpies, calculated (gas phase, 298.15 K, ±1.9 kJ/mol)

CC(=O)OC(C)N=O:

ion formed,atom,deprotonation enthalpy (kJ/mol)
[CH2-]C(=O)OC(C)N=O,C,1527

CC(=O)OCC(N)N=O:

ion formed,atom,deprotonation enthalpy (kJ/mol)
[CH2-]C(=O)OCC(N)N=O,C,1507
CC(=O)OCC([NH-])N=O,N,1534

CC(=O)OCCN=O:

ion formed,atom,deprotonation enthalpy (kJ/mol)
[CH2-]C(=O)OCCN=O,C,1528

CC(C#N)N=O:

ion formed,atom,deprotonation enthalpy (kJ/mol)
C[C-](C#N)N=O,C,1348

CC(CC#N)N=O:

ion formed,atom,deprotonation enthalpy (kJ/mol)
CC([CH-]C#N)N=O,C,1487

CC(CC(=O)O)N=O:

ion formed,atom,deprotonation enthalpy (kJ/mol)
CC(CC(=O)[O-])N=O,O,1409
CC([CH-]C(=O)O)N=O,C,1487

CC(CCO)N=O:

ion formed,atom,deprotonation enthalpy (kJ/mol)
CC(CC[O-])N=O,O,1528